Calculated bond dissociation enthalpy by substituent (gas phase, 298.15 K, machine-learned potential, ±2 kJ/mol)

{"substituent": "H", "molecule": "COC(=O)OCC(C)=O", "product": "COC(=O)O[CH]C(C)=O + [H]", "bond_dissociation_enthalpy_kj_per_mol": 375}
{"substituent": "4-methylphenyl", "molecule": "CC(=O)COC(=O)OCc1ccc(C)cc1", "product": "CC(=O)[CH]OC(=O)OCc1ccc(C)cc1 + [H]", "bond_dissociation_enthalpy_kj_per_mol": 385}
{"substituent": "trimethylsilyl", "molecule": "CC(=O)COC(=O)OC[Si](C)(C)C", "product": "CC(=O)[CH]OC(=O)OC[Si](C)(C)C + [H]", "bond_dissociation_enthalpy_kj_per_mol": 377}
{"substituent": "2-thienyl", "molecule": "CC(=O)COC(=O)OCc1cccs1", "product": "CC(=O)[CH]OC(=O)OCc1cccs1 + [H]", "bond_dissociation_enthalpy_kj_per_mol": 375}
{"substituent": "ethyl", "molecule": "CCCOC(=O)OCC(C)=O", "product": "CCCOC(=O)O[CH]C(C)=O + [H]", "bond_dissociation_enthalpy_kj_per_mol": 376}
{"substituent": "methyl", "molecule": "CCOC(=O)OCC(C)=O", "product": "CCOC(=O)O[CH]C(C)=O + [H]", "bond_dissociation_enthalpy_kj_per_mol": 375}

{"substituent": "methoxymethyl", "molecule": "COCCC([SiH3])(OC)OC", "product": "[CH2]OC([SiH3])(CCOC)OC + [H]", "bond_dissociation_enthalpy_kj_per_mol": 397}
{"substituent": "cyclobutyl", "molecule": "COC([SiH3])(CC1CCC1)OC", "product": "[CH2]OC([SiH3])(CC1CCC1)OC + [H]", "bond_dissociation_enthalpy_kj_per_mol": 401}
{"substituent": "methoxycarbonyl", "molecule": "COC(=O)CC([SiH3])(OC)OC", "product": "[CH2]OC([SiH3])(CC(=O)OC)OC + [H]", "bond_dissociation_enthalpy_kj_per_mol": 403}
{"substituent": "H", "molecule": "COC(C)([SiH3])OC", "product": "[CH2]OC(C)([SiH3])OC + [H]", "bond_dissociation_enthalpy_kj_per_mol": 401}
{"substituent": "2-hydroxyethyl", "molecule": "COC([SiH3])(CCCO)OC", "product": "[CH2]OC([SiH3])(CCCO)OC + [H]", "bond_dissociation_enthalpy_kj_per_mol": 403}
{"substituent": "cyano", "molecule": "COC([SiH3])(CC#N)OC", "product": "[CH2]OC([SiH3])(CC#N)OC + [H]", "bond_dissociation_enthalpy_kj_per_mol": 408}

{"substituent": "cyclopropyl", "molecule": "O=Cc1ccnc(C2CC2)n1", "product": "O=Cc1[c]cnc(C2CC2)n1 + [H]", "bond_dissociation_enthalpy_kj_per_mol": 488}
{"substituent": "benzyl", "molecule": "O=Cc1ccnc(Cc2ccccc2)n1", "product": "O=Cc1[c]cnc(Cc2ccccc2)n1 + [H]", "bond_dissociation_enthalpy_kj_per_mol": 488}
{"substituent": "carbamoyl", "molecule": "NC(=O)c1nccc(C=O)n1", "product": "NC(=O)c1nc[c]c(C=O)n1 + [H]", "bond_dissociation_enthalpy_kj_per_mol": 489}
{"substituent": "methoxycarbonyl", "molecule": "COC(=O)c1nccc(C=O)n1", "product": "COC(=O)c1nc[c]c(C=O)n1 + [H]", "bond_dissociation_enthalpy_kj_per_mol": 488}
{"substituent": "chloro", "molecule": "O=Cc1ccnc(Cl)n1", "product": "O=Cc1[c]cnc(Cl)n1 + [H]", "bond_dissociation_enthalpy_kj_per_mol": 491}
{"substituent": "methoxy", "molecule": "COc1nccc(C=O)n1", "product": "COc1nc[c]c(C=O)n1 + [H]", "bond_dissociation_enthalpy_kj_per_mol": 493}
{"substituent": "mercapto", "molecule": "O=Cc1ccnc(S)n1", "product": "O=Cc1[c]cnc(S)n1 + [H]", "bond_dissociation_enthalpy_kj_per_mol": 490}
{"substituent": "H", "molecule": "O=Cc1ccncn1", "product": "O=Cc1[c]cncn1 + [H]", "bond_dissociation_enthalpy_kj_per_mol": 486}
{"substituent": "acetamido", "molecule": "CC(=O)Nc1nccc(C=O)n1", "product": "CC(=O)Nc1nc[c]c(C=O)n1 + [H]", "bond_dissociation_enthalpy_kj_per_mol": 493}
{"substituent": "hydroxymethyl", "molecule": "O=Cc1ccnc(CO)n1", "product": "O=Cc1[c]cnc(CO)n1 + [H]", "bond_dissociation_enthalpy_kj_per_mol": 490}
{"substituent": "cyano", "molecule": "N#Cc1nccc(C=O)n1", "product": "N#Cc1nc[c]c(C=O)n1 + [H]", "bond_dissociation_enthalpy_kj_per_mol": 490}
{"substituent": "carboxy", "molecule": "O=Cc1ccnc(C(=O)O)n1", "product": "O=Cc1[c]cnc(C(=O)O)n1 + [H]", "bond_dissociation_enthalpy_kj_per_mol": 490}
{"substituent": "formyl", "molecule": "O=Cc1ccnc(C=O)n1", "product": "O=Cc1[c]cnc(C=O)n1 + [H]", "bond_dissociation_enthalpy_kj_per_mol": 488}
{"substituent": "vinyl", "molecule": "C=Cc1nccc(C=O)n1", "product": "C=Cc1nc[c]c(C=O)n1 + [H]", "bond_dissociation_enthalpy_kj_per_mol": 488}
{"substituent": "trifluoromethyl", "molecule": "O=Cc1ccnc(C(F)(F)F)n1", "product": "O=Cc1[c]cnc(C(F)(F)F)n1 + [H]", "bond_dissociation_enthalpy_kj_per_mol": 490}
{"substituent": "tert-butyl", "molecule": "CC(C)(C)c1nccc(C=O)n1", "product": "CC(C)(C)c1nc[c]c(C=O)n1 + [H]", "bond_dissociation_enthalpy_kj_per_mol": 487}
{"substituent": "amino", "molecule": "Nc1nccc(C=O)n1", "product": "Nc1nc[c]c(C=O)n1 + [H]", "bond_dissociation_enthalpy_kj_per_mol": 492}
{"substituent": "ethyl", "molecule": "CCc1nccc(C=O)n1", "product": "CCc1nc[c]c(C=O)n1 + [H]", "bond_dissociation_enthalpy_kj_per_mol": 487}
{"substituent": "phenyl", "molecule": "O=Cc1ccnc(-c2ccccc2)n1", "product": "O=Cc1[c]cnc(-c2ccccc2)n1 + [H]", "bond_dissociation_enthalpy_kj_per_mol": 489}
{"substituent": "methylsulfonyl", "molecule": "CS(=O)(=O)c1nccc(C=O)n1", "product": "CS(=O)(=O)c1nc[c]c(C=O)n1 + [H]", "bond_dissociation_enthalpy_kj_per_mol": 489}
{"substituent": "aminomethyl", "molecule": "NCc1nccc(C=O)n1", "product": "NCc1nc[c]c(C=O)n1 + [H]", "bond_dissociation_enthalpy_kj_per_mol": 488}
{"substituent": "isopropyl", "molecule": "CC(C)c1nccc(C=O)n1", "product": "CC(C)c1nc[c]c(C=O)n1 + [H]", "bond_dissociation_enthalpy_kj_per_mol": 487}
{"substituent": "methylthio", "molecule": "CSc1nccc(C=O)n1", "product": "CSc1nc[c]c(C=O)n1 + [H]", "bond_dissociation_enthalpy_kj_per_mol": 490}
{"substituent": "ethynyl", "molecule": "C#Cc1nccc(C=O)n1", "product": "C#Cc1nc[c]c(C=O)n1 + [H]", "bond_dissociation_enthalpy_kj_per_mol": 488}
{"substituent": "bromo", "molecule": "O=Cc1ccnc(Br)n1", "product": "O=Cc1[c]cnc(Br)n1 + [H]", "bond_dissociation_enthalpy_kj_per_mol": 490}
{"substituent": "fluoro", "molecule": "O=Cc1ccnc(F)n1", "product": "O=Cc1[c]cnc(F)n1 + [H]", "bond_dissociation_enthalpy_kj_per_mol": 494}
{"substituent": "acetoxy", "molecule": "CC(=O)Oc1nccc(C=O)n1", "product": "CC(=O)Oc1nc[c]c(C=O)n1 + [H]", "bond_dissociation_enthalpy_kj_per_mol": 491}
{"substituent": "hydroxy", "molecule": "O=Cc1ccnc(O)n1", "product": "O=Cc1[c]cnc(O)n1 + [H]", "bond_dissociation_enthalpy_kj_per_mol": 493}
{"substituent": "acetyl", "molecule": "CC(=O)c1nccc(C=O)n1", "product": "CC(=O)c1nc[c]c(C=O)n1 + [H]", "bond_dissociation_enthalpy_kj_per_mol": 488}
{"substituent": "methyl", "molecule": "Cc1nccc(C=O)n1", "product": "Cc1nc[c]c(C=O)n1 + [H]", "bond_dissociation_enthalpy_kj_per_mol": 488}
{"substituent": "dimethylamino", "molecule": "CN(C)c1nccc(C=O)n1", "product": "CN(C)c1nc[c]c(C=O)n1 + [H]", "bond_dissociation_enthalpy_kj_per_mol": 492}
{"substituent": "nitro", "molecule": "O=Cc1ccnc([N+](=O)[O-])n1", "product": "O=Cc1[c]cnc([N+](=O)[O-])n1 + [H]", "bond_dissociation_enthalpy_kj_per_mol": 492}